Computed reaction energies (isolated molecules, 298.15 K, machine-learned potential, ±0.7 kcal/mol):

reaction: heat of reaction (kcal/mol); ΔG (kcal/mol); log10 K
Nc1ccc(C(=O)O)nn1 + CO ⇌ COC(=O)c1ccc(N)nn1 + O: -1.4; -0.6; 0.4
Nc1ccc(C(=O)O)nn1 + ClCl ⇌ Nc1cc(Cl)c(C(=O)O)nn1 + Cl: -23.5; -23.1; 16.9
Nc1ccc(C(=O)O)nn1 ⇌ Nc1cccnn1 + O=C=O: -2.2; -13.1; 9.6
Nc1ccc(C(=O)O)nn1 + O[N+](=O)[O-] ⇌ Nc1nnc(C(=O)O)cc1[N+](=O)[O-] + O: -26.2; -24.8; 18.2
Nc1ccc(C2CC2)nn1 + [H][H] ⇌ CC(C)c1ccc(N)nn1: -35.9; -28.0; 20.5
Nc1ccc(C2CC2)nn1 + O[N+](=O)[O-] ⇌ Nc1cc([N+](=O)[O-])c(C2CC2)nn1 + O: -24.3; -22.9; 16.8
Nc1ccc(C2CC2)nn1 + ClCl ⇌ Nc1cc(Cl)c(C2CC2)nn1 + Cl: -28.5; -27.9; 20.5
Nc1ccc(C2CC2)nn1 + ClCl ⇌ Nc1nnc(C2CC2)cc1Cl + Cl: -29.7; -29.1; 21.3
Nc1ccc(C=O)nn1 + O[N+](=O)[O-] ⇌ Nc1nnc(C=O)cc1[N+](=O)[O-] + O: -27.2; -25.8; 18.9
Nc1ccc(C=O)nn1 + ClCl ⇌ Nc1cc(Cl)c(C=O)nn1 + Cl: -24.5; -24.1; 17.7
Nc1ccc(C=O)nn1 + O[N+](=O)[O-] ⇌ Nc1cc([N+](=O)[O-])c(C=O)nn1 + O: -19.3; -18.2; 13.3
Nc1ccc(C=O)nn1 + OO ⇌ Nc1ccc(C(=O)O)nn1 + O: -87.7; -86.0; 63.1
Nc1ccc(CO)nn1 + C ⇌ CO + Cc1ccc(N)nn1: 6.3; 3.8; -2.8
Nc1ccc(CO)nn1 + ClCl ⇌ Nc1cc(Cl)c(CO)nn1 + Cl: -28.8; -28.1; 20.6
Nc1ccc(CO)nn1 ⇌ Nc1ccc(C=O)nn1 + [H][H]: 16.0; 7.5; -5.5
Nc1ccc(CO)nn1 + O[N+](=O)[O-] ⇌ Nc1nnc(CO)cc1[N+](=O)[O-] + O: -27.3; -26.0; 19.1
Nc1ccc(Cc2ccccc2)nn1 + C ⇌ Cc1ccc(N)nn1 + Cc1ccccc1: 3.0; -0.5; 0.4
Nc1ccc(Cc2ccccc2)nn1 + ClCl ⇌ Nc1cc(Cl)c(Cc2ccccc2)nn1 + Cl: -29.0; -28.1; 20.6
Nc1ccc(Cc2ccccc2)nn1 + O[N+](=O)[O-] ⇌ Nc1cc([N+](=O)[O-])c(Cc2ccccc2)nn1 + O: -25.3; -23.4; 17.1
Nc1ccc(Cc2ccccc2)nn1 + O[N+](=O)[O-] ⇌ Nc1ccc(Cc2cccc([N+](=O)[O-])c2)nn1 + O: -31.0; -29.2; 21.4
Nc1ccc(Cl)nn1 + O[N+](=O)[O-] ⇌ Nc1nnc(Cl)cc1[N+](=O)[O-] + O: -26.9; -25.8; 18.9
Nc1ccc(Cl)nn1 + ClCl ⇌ Nc1cc(Cl)c(Cl)nn1 + Cl: -26.7; -26.2; 19.2
Nc1ccc(Cl)nn1 + O[N+](=O)[O-] ⇌ Nc1cc([N+](=O)[O-])c(Cl)nn1 + O: -20.3; -19.1; 14.0
Nc1ccc(Cl)nn1 + ClCl ⇌ Nc1nnc(Cl)cc1Cl + Cl: -28.9; -28.4; 20.8